## Conformers of N[C@H]1CN[C@@H](NO)C1, computed (gas phase, atoms numbered as in the SMILES, hydrogens last, ±0.1 kcal/mol)

| conformer | shape | ΔE (kcal/mol) |
| --- | --- | --- |
| 1 | H9-N1-C2-C3 -179°; N4-C5-N6-O7 -51°; C5-N6-O7-H17 -123°; hydrogen bond N6-H···N1 2.28 Å | 0.00 |
| 2 | H9-N1-C2-C3 -61°; N4-C5-N6-O7 -164°; C5-N6-O7-H17 -123° | 1.12 |
| 3 | H9-N1-C2-C3 -171°; N4-C5-N6-O7 -53°; C5-N6-O7-H17 44°; hydrogen bond O7-H···N4 2.14 Å | 1.66 |
| 4 | H9-N1-C2-C3 178°; N4-C5-N6-O7 -64°; C5-N6-O7-H17 -125° | 2.58 |
| 5 | H9-N1-C2-C3 64°; N4-C5-N6-O7 -64°; C5-N6-O7-H17 -126° | 2.77 |